**Interaction energies of Nc1ccn[nH]1 and CBr, H···Br, calculated (gas phase, molecules kept rigid in the shapes that they have in contact, zero with the same shapes far apart, from a machine-learned potential, ±0.1 kcal/mol)**

{"distance_angstrom": 2.31, "energy_kcal_per_mol": -3.7}
{"distance_angstrom": 2.51, "energy_kcal_per_mol": -5.6}
{"distance_angstrom": 2.71, "energy_kcal_per_mol": -6.1}
{"distance_angstrom": 2.91, "energy_kcal_per_mol": -5.8}
{"distance_angstrom": 3.11, "energy_kcal_per_mol": -5.2}
{"distance_angstrom": 3.41, "energy_kcal_per_mol": -4.2}
{"distance_angstrom": 3.71, "energy_kcal_per_mol": -3.2}
{"distance_angstrom": 4.21, "energy_kcal_per_mol": -2.1}
{"distance_angstrom": 4.71, "energy_kcal_per_mol": -1.3}
{"distance_angstrom": 5.71, "energy_kcal_per_mol": -0.6}
{"distance_angstrom": 6.71, "energy_kcal_per_mol": -0.3}
{"distance_angstrom": 8.71, "energy_kcal_per_mol": -0.1}